Relaxed molecules, computed positions (Å). Atoms in the order of the SMILES, hydrogens last

atom x y z
C1 -1.727 0.531 -1.856
C2 -0.463 0.328 -1.483
C3 0.309 -0.912 -1.811
C4 0.273 1.379 -0.680
O5 1.437 1.805 -1.334
C6 0.626 0.818 0.688
O7 1.794 0.733 1.019
C8 -0.499 0.371 1.583
C9 -0.439 -1.106 1.972
N10 0.772 -1.543 2.387
O11 -1.433 -1.801 1.940
H12 -2.271 -0.215 -2.418
H13 -2.244 1.448 -1.612
H14 -0.282 -1.582 -2.430
H15 0.593 -1.452 -0.904
H16 1.227 -0.658 -2.339
H17 -0.401 2.228 -0.515
H18 2.170 1.603 -0.737
H19 -1.466 0.542 1.123
H20 -0.428 0.954 2.504
H21 0.866 -2.514 2.618
H22 1.586 -0.962 2.283

Bonds of each atom but hydrogen, with their lengths:
C1: C2 1.333, H12 1.081, H13 1.081
C2: C1 1.333, C3 1.497, C4 1.514
C3: C2 1.497, H14 1.087, H15 1.093, H16 1.089
C4: C2 1.514, O5 1.401, C6 1.520, H17 1.096
O5: C4 1.401, H18 0.967
C6: C4 1.520, O7 1.217, C8 1.505
O7: C6 1.217
C8: C6 1.505, C9 1.529, H19 1.084, H20 1.092
C9: C8 1.529, N10 1.353, O11 1.213
N10: C9 1.353, H21 1.003, H22 1.005
O11: C9 1.213

Double bonds: C1=C2, C6=O7, C9=O11

SMILES: C=C(C)[C@H](O)C(=O)CC(N)=O

atom x y z
N1 0.390 -1.884 1.187
C2 1.007 -1.324 -0.017
C3 1.196 0.155 0.157
C4 1.158 1.082 -1.009
C5 0.028 1.120 -0.012
C6 -1.295 0.589 -0.438
N7 -2.333 0.924 0.379
O8 -1.453 -0.124 -1.414
H9 0.343 -2.893 1.115
H10 -0.569 -1.563 1.252
H11 0.438 -1.514 -0.930
H12 1.990 -1.783 -0.133
H13 1.852 0.423 0.974
H14 0.897 0.652 -1.964
H15 1.830 1.925 -1.030
H16 0.001 1.945 0.685
H17 -2.223 1.599 1.110
H18 -3.258 0.671 0.085

Bonds of each atom but hydrogen, with their lengths:
N1: C2 1.464, H9 1.013, H10 1.013
C2: N1 1.464, C3 1.501, H11 1.092, H12 1.091
C3: C2 1.501, C4 1.490, C5 1.524, H13 1.082
C4: C3 1.490, C5 1.507, H14 1.079, H15 1.078
C5: C3 1.524, C4 1.507, C6 1.488, H16 1.080
C6: C5 1.488, N7 1.363, O8 1.219
N7: C6 1.363, H17 1.001, H18 1.003
O8: C6 1.219

Double bond: C6=O8

SMILES: NC[C@H]1C[C@H]1C(N)=O

atom x y z
C1 3.865 -0.966 0.489
C2 3.905 0.421 0.402
C3 2.759 1.172 0.639
C4 1.582 0.519 0.969
O5 0.490 1.323 1.262
C6 -0.711 0.945 0.774
C7 -1.119 0.191 -0.300
C8 -2.529 0.269 -0.234
C9 -3.511 -0.342 -1.146
C10 -3.273 -0.402 -2.589
O11 -3.106 -1.563 -1.775
N12 -2.953 1.002 0.787
N13 -1.813 1.406 1.395
C14 1.522 -0.864 1.072
C15 2.675 -1.602 0.824
H16 4.755 -1.548 0.300
H17 4.826 0.923 0.144
H18 2.765 2.250 0.575
H19 -0.512 -0.351 -1.000
H20 -4.532 -0.328 -0.787
H21 -4.117 -0.433 -3.266
H22 -2.355 0.016 -2.982
H23 -1.849 1.992 2.208
H24 0.596 -1.351 1.337
H25 2.638 -2.680 0.901

Bonds of each atom but hydrogen, with their lengths:
C1: C2 1.390, C15 1.390, H16 1.080
C2: C1 1.390, C3 1.390, H17 1.080
C3: C2 1.390, C4 1.386, H18 1.080
C4: C3 1.386, O5 1.387, C14 1.388
O5: C4 1.387, C6 1.350
C6: O5 1.350, C7 1.374, N13 1.346
C7: C6 1.374, C8 1.414, H19 1.073
C8: C7 1.414, C9 1.473, N12 1.326
C9: C8 1.473, C10 1.464, O11 1.432, H20 1.082
C10: C9 1.464, O11 1.428, H21 1.082, H22 1.083
O11: C9 1.432, C10 1.428
N12: C8 1.326, N13 1.354
N13: C6 1.346, N12 1.354, H23 1.003
C14: C4 1.388, C15 1.391, H24 1.079
C15: C1 1.390, C14 1.391, H25 1.081

Aromatic bonds: C1:C2, C1:C15, C2:C3, C3:C4, C4:C14, C6:C7, C6:N13, C7:C8, C8:N12, N12:N13, C14:C15

SMILES: c1ccc(Oc2cc([C@H]3CO3)n[nH]2)cc1